Electron affinities of radicals, computed (gas phase, 298.15 K, machine-learned potential, ±0.02 eV)

{"radical": "[CH2]C(=O)c1c[nH]c(C=C)n1", "anion": "C=Cc1nc(C([CH2-])=O)c[nH]1", "electron_affinity_ev": 1.813}
{"radical": "NC1CCC(CC[O])C1", "anion": "NC1CCC(CC[O-])C1", "electron_affinity_ev": 1.939}
{"radical": "C=CC1=NC(C(C)=O)=C[N]1", "anion": "C=Cc1nc(C(C)=O)c[n-]1", "electron_affinity_ev": 3.080}